Calculated isomers (gas phase, 298.15 K)

C15H14O (±0.7 kcal/mol)

| isomer | ΔH relative to the lowest isomer listed (kcal/mol) |
| --- | --- |
| CC(=O)c1cccc(Cc2ccccc2)c1 | 0.0 |
| C=C(C)c1cccc(Oc2ccccc2)c1 | 21.6 |
| C=C(C)c1ccc(Oc2ccccc2)cc1 | 21.9 |
| C=Cc1cccc(-c2ccc(OC)cc2)c1 | 22.6 |
| C=CCc1cccc(Oc2ccccc2)c1 | 25.7 |
| c1ccc(Cc2cccc([C@@H]3CO3)c2)cc1 | 30.3 |
| c1ccc(Oc2cccc(C3CC3)c2)cc1 | 30.9 |
| c1ccc(Oc2ccc(C3CC3)cc2)cc1 | 31.7 |

C7H13F2N3O4 (±0.3 kcal/mol)

| isomer | ΔH relative to the lowest isomer listed (kcal/mol) |
| --- | --- |
| CO[C@@H]1N[C@H]([N+](=O)[O-])CC[C@@H]1C(F)(F)NO | 0.0 |
| CO[C@@H]1N[C@@H]([N+](=O)[O-])CC[C@@H]1C(F)(F)NO | 3.1 |
| CO[C@@H]1N[C@H]([N+](=O)[O-])CC[C@H]1C(F)(F)NO | 4.7 |
| CO[C@@H]1N[C@@H]([N+](=O)[O-])CC[C@H]1C(F)(F)NO | 4.9 |

C7H11NO3 (±0.2 kcal/mol)

| isomer | ΔH relative to the lowest isomer listed (kcal/mol) |
| --- | --- |
| NCCC(=O)/C=C/CC(=O)O | 0.0 |
| NCCC(=O)/C=C\CC(=O)O | 0.4 |

C10H18BN5O5S (±0.3 kcal/mol)

| isomer | ΔH relative to the lowest isomer listed (kcal/mol) |
| --- | --- |
| O=C(N[C@@H](B(O)O)S(=O)(=O)c1ncn[nH]1)[C@H]1CCCCCN1 | 0.0 |
| O=C(N[C@@H](B(O)O)S(=O)(=O)c1ncn[nH]1)[C@@H]1CCCCCN1 | 0.0 |